# Bond dissociation enthalpies (computed, isolated molecules, 298.15 K, ±2 kJ/mol)

## CNc1cccc(S)c1

bond: radicals formed; bond dissociation enthalpy (kJ/mol)
- C-N: [CH3] + [NH]c1cccc(S)c1; 304
- C-N: C[NH] + Sc1c[c]ccc1; 422
- C-S: CNc1c[c]ccc1 + [SH]; 367
- C-H: [CH2]Nc1cccc(S)c1 + [H]; 383
- N-H: C[N]c1cccc(S)c1 + [H]; 372
- C-H: CNc1[c]ccc(S)c1 + [H]; 475
- C-H: CNc1c[c]cc(S)c1 + [H]; 470
- C-H: CNc1cc[c]c(S)c1 + [H]; 477
- S-H: CNc1cccc([S])c1 + [H]; 335
- C-H: CNc1[c]c(S)ccc1 + [H]; 473

## NN1CCC(Cl)CC1=O

- N-N: [NH2] + O=C1CC(Cl)CC[N]1; 318
- C-Cl: NN1CC[CH]CC1=O + [Cl]; 354
- N-H: [NH]N1CCC(Cl)CC1=O + [H]; 349
- C-H: NN1[CH]CC(Cl)CC1=O + [H]; 384
- C-H: NN1C[CH]C(Cl)CC1=O + [H]; 415
- C-H: NN1CC[C](Cl)CC1=O + [H]; 405
- C-H: NN1CCC(Cl)[CH]C1=O + [H]; 395